Bond strengths, calculated (gas phase, 298.15 K, from a machine-learned potential, ±0.02 eV)

**CC(=C=O)[N+](=O)[O-]**

bond  radicals formed                 bond dissociation enthalpy (eV)
C-C   [CH3] + O=C=[C][N+](=O)[O-]     4.450
C-H   [CH2]C(=C=O)[N+](=O)[O-] + [H]  4.046
C-N   C[C]=C=O + O=[N+][O-]           2.574

**CC(=C=O)[Si](C)(C)C**

bond  radicals formed                bond dissociation enthalpy (eV)
C-H   [CH2][Si](C)(C)C(C)=C=O + [H]  4.390
C-Si  C[C]=C=O + C[Si](C)C           4.286
C-Si  CC(=C=O)[Si](C)C + [CH3]       4.077
C-H   [CH2]C(=C=O)[Si](C)(C)C + [H]  3.940
C-C   [CH3] + C[Si](C)(C)[C]=C=O     3.772

**CC(=C=O)c1ccc(C#N)cc1**

bond  radicals formed                  bond dissociation enthalpy (eV)
C-C   CC(=C=O)c1cc[c]cc1 + [C]#N       5.849
C-H   CC(=C=O)c1c[c]c(C#N)cc1 + [H]    4.958
C-H   CC(=C=O)c1[c]cc(C#N)cc1 + [H]    4.907
C-C   C[C]=C=O + N#Cc1cc[c]cc1         4.600
C-H   [CH2]C(=C=O)c1ccc(C#N)cc1 + [H]  3.999
C-C   [CH3] + N#Cc1ccc([C]=C=O)cc1     3.759

**CC(=C=O)c1ccc(C)cc1**

bond  radicals formed                bond dissociation enthalpy (eV)
C-H   CC(=C=O)c1c[c]c(C)cc1 + [H]    4.874
C-H   CC(=C=O)c1[c]cc(C)cc1 + [H]    4.873
C-C   C[C]=C=O + Cc1cc[c]cc1         4.561
C-C   CC(=C=O)c1cc[c]cc1 + [CH3]     4.494
C-H   [CH2]C(=C=O)c1ccc(C)cc1 + [H]  3.956
C-H   [CH2]c1ccc(C(C)=C=O)cc1 + [H]  3.826
C-C   [CH3] + Cc1ccc([C]=C=O)cc1     3.628

**CC(=C=O)c1ccc(Cl)cc1**

bond  radicals formed                 bond dissociation enthalpy (eV)
C-H   CC(=C=O)c1c[c]c(Cl)cc1 + [H]    4.958
C-H   CC(=C=O)c1[c]cc(Cl)cc1 + [H]    4.890
C-C   C[C]=C=O + Clc1cc[c]cc1         4.578
C-Cl  CC(=C=O)c1cc[c]cc1 + [Cl]       4.222
C-H   [CH2]C(=C=O)c1ccc(Cl)cc1 + [H]  3.970
C-C   [CH3] + O=C=[C]c1ccc(Cl)cc1     3.670

**CC(=C=O)c1ccc(F)cc1**

bond  radicals formed                bond dissociation enthalpy (eV)
C-F   CC(=C=O)c1cc[c]cc1 + [F]       5.486
C-H   CC(=C=O)c1c[c]c(F)cc1 + [H]    4.991
C-H   CC(=C=O)c1[c]cc(F)cc1 + [H]    4.894
C-C   C[C]=C=O + Fc1cc[c]cc1         4.566
C-H   [CH2]C(=C=O)c1ccc(F)cc1 + [H]  3.958
C-C   [CH3] + O=C=[C]c1ccc(F)cc1     3.643

**CC(=C=O)c1ccc([N+](=O)[O-])cc1**

bond  radicals formed                           bond dissociation enthalpy (eV)
C-H   CC(=C=O)c1c[c]c([N+](=O)[O-])cc1 + [H]    5.007
C-H   CC(=C=O)c1[c]cc([N+](=O)[O-])cc1 + [H]    4.911
C-C   C[C]=C=O + O=[N+]([O-])c1cc[c]cc1         4.615
C-H   [CH2]C(=C=O)c1ccc([N+](=O)[O-])cc1 + [H]  4.004
C-C   [CH3] + O=C=[C]c1ccc([N+](=O)[O-])cc1     3.784
C-N   CC(=C=O)c1cc[c]cc1 + O=[N+][O-]           3.248

**CC(=C=O)c1ccccc1**

bond  radicals formed             bond dissociation enthalpy (eV)
C-H   CC(=C=O)c1cc[c]cc1 + [H]    4.912
C-H   CC(=C=O)c1[c]cccc1 + [H]    4.879
C-H   CC(=C=O)c1c[c]ccc1 + [H]    4.878
C-C   C[C]=C=O + [c]1ccccc1       4.552
C-H   [CH2]C(=C=O)c1ccccc1 + [H]  3.964
C-C   [CH3] + O=C=[C]c1ccccc1     3.671